**Isomers (computed, isolated molecules, 298.15 K, ±0.013 eV)**

C6H10BNO3

| isomer | ΔH relative to the lowest isomer listed (eV) |
| --- | --- |
| C=C(/C=C/B(O)O)NC(C)=O | 0.000 |
| C=C(/C=C\B(O)O)NC(C)=O | 0.041 |

C16H23BrN2OS2

| isomer | ΔH relative to the lowest isomer listed (eV) |
| --- | --- |
| CC(C)(CN[C@]12CCC[C@]13NCOC[C@@H]3S2)c1cscc1Br | 0.000 |
| CC(C)(CN[C@]12CCC[C@]13NCOC[C@H]3S2)c1cscc1Br | 0.494 |

C8H13BN2O6

| isomer | ΔH relative to the lowest isomer listed (eV) |
| --- | --- |
| CNC(=O)[C@]1(B(O)O)C[C@@H](C(=O)C(C)=O)NO1 | 0.000 |
| CNC(=O)[C@]1(B(O)O)C[C@H](C(=O)C(C)=O)NO1 | 0.008 |

C13H13F3O2

| isomer | ΔH relative to the lowest isomer listed (eV) |
| --- | --- |
| CC(C)(C=O)c1cccc(/C=C\OC(F)(F)F)c1 | 0.000 |
| CC(C)(C=O)c1cccc(/C=C/OC(F)(F)F)c1 | 0.020 |

C3H7F2NSi

| isomer | ΔH relative to the lowest isomer listed (eV) |
| --- | --- |
| N=C([SiH3])CC(F)F | 0.000 |
| FC(F)/C=N/C[SiH3] | 0.245 |

C9H11NO3

| isomer | ΔH relative to the lowest isomer listed (eV) |
| --- | --- |
| C#CCCOC(=O)/C=C\NC(C)=O | 0.000 |
| C#CCCOC(=O)/C=C/NC(C)=O | 0.235 |

C5H7ClFN

| isomer | ΔH relative to the lowest isomer listed (eV) |
| --- | --- |
| N#CC[C@H](Cl)CCF | 0.000 |
| C=C[C@H](F)N/C=C\Cl | 0.927 |

C14H25ClN2O3S

| isomer | ΔH relative to the lowest isomer listed (eV) |
| --- | --- |
| CN[C@]12CCC[C@](O)(CCO)[C@@]13[C@H](Cl)CC[C@@]3(O)NCS2 | 0.000 |
| CN[C@]12CCC[C@](O)(CCO)[C@]13[C@@H](Cl)CC[C@@]3(O)NCS2 | 0.015 |
| CN[C@]12CCC[C@](O)(CCO)[C@]13[C@H](Cl)CC[C@]3(O)NCS2 | 0.044 |
| CN[C@]12CCC[C@](O)(CCO)[C@@]13[C@@H](Cl)CC[C@]3(O)NCS2 | 1.074 |